**Conformers of C#CS[C@@]12COCC[C@@H]1[C@@H](C(C)=O)[C@@H](SC)C2, computed (isolated molecules, atoms numbered as in the SMILES, hydrogens last, from a machine-learned potential, ±0.004 eV)**

| conformer | shape | relative energy (eV) |
| --- | --- | --- |
| 1 | C2-S3-C4-C5 65°; C9-C10-C11-C12 -164°; C10-C14-S15-C16 -119°; S3 on C4 equatorial; C17 on C4 axial; C10 on C9 equatorial | 0.000 |
| 2 | C2-S3-C4-C5 59°; C9-C10-C11-C12 178°; C10-C14-S15-C16 166° | 0.009 |
| 3 | C2-S3-C4-C5 65°; C9-C10-C11-C12 -165°; C10-C14-S15-C16 74°; S3 on C4 equatorial; C17 on C4 axial; C10 on C9 equatorial | 0.013 |
| 4 | C2-S3-C4-C5 -64°; C9-C10-C11-C12 -160°; C10-C14-S15-C16 -157°; S3 on C4 equatorial; C17 on C4 axial; C10 on C9 equatorial | 0.026 |
| 5 | C2-S3-C4-C5 60°; C9-C10-C11-C12 -164°; C10-C14-S15-C16 -83° | 0.049 |